# Bond lengths and angles of O=[N+]([O-])[C@H]1CCC=C[C@@H]1c1ccc(F)cc1 (calculated, isolated molecules, atoms numbered as in the SMILES, hydrogens last)

bond	length (Å)
O1=N2	1.223
N2-O3	1.220
N2-C4	1.502
C4-C5	1.520
C5-C6	1.525
C6-C7	1.501
C7=C8	1.334
C8-C9	1.508
C9-C10	1.512
C10:C11	1.394
C11:C12	1.391
C12:C13	1.382
C13-F14	1.343
C13:C15	1.383
C15:C16	1.389
C9-C4	1.527
C16:C10	1.395
C4-H17	1.088
C5-H18	1.090
C5-H19	1.091
C6-H20	1.091
C6-H21	1.094
C7-H22	1.083
C8-H23	1.083
C9-H24	1.093
C11-H25	1.082
C12-H26	1.080
C15-H27	1.080
C16-H28	1.083

angle	value (degrees)
O1-N2-O3	125.1
O1-N2-C4	117.5
O3-N2-C4	117.4
N2-C4-C5	108.8
N2-C4-C9	109.9
C5-C4-C9	111.6
C4-C5-C6	109.1
C5-C6-C7	111.7
C6-C7-C8	123.5
C7-C8-C9	124.1
C8-C9-C10	112.5
C8-C9-C4	108.8
C10-C9-C4	111.2
C9-C10-C11	120.3